Heats of reaction, computed (gas phase, 298.15 K, ±3 kJ/mol)

reaction	type	ΔH (kJ/mol)	ΔG (kJ/mol)
CSc1n[nH]c(OC(C)=O)c1Cl + hydrogen chloride, Cl -> CSc1cc(OC(C)=O)[nH]n1 + chlorine, ClCl	reverse of the chlorination of the aromatic ring	105.6	104.0
CSc1cc(OC(=O)CCl)[nH]n1 + hydrogen chloride, Cl -> CSc1cc(OC(C)=O)[nH]n1 + chlorine, ClCl	reverse of the chlorination of a saturated carbon	91.4	87.6
CC(=O)Oc1cc(SCCl)n[nH]1 + hydrogen chloride, Cl -> CSc1cc(OC(C)=O)[nH]n1 + chlorine, ClCl	reverse of the chlorination of a saturated carbon	108.7	105.2
ethane, CC + CSc1cc(OC=O)[nH]n1 -> CSc1cc(OC(C)=O)[nH]n1 + methane, C	reverse of the exchange of groups with methane	-45.2	-44.1
acetic acid, CC(=O)O + CSc1cc(O)[nH]n1 -> CSc1cc(OC(C)=O)[nH]n1 + water, O	reverse of the hydrolysis of the C(=O)-O bond	4.4	11.8
CC(=O)Oc1cc(S(C)=O)n[nH]1 + water, O -> CSc1cc(OC(C)=O)[nH]n1 + hydrogen peroxide, OO	reverse of the oxidation of the sulfur atom with hydrogen peroxide	202.9	196.4
CSc1n[nH]c(OC(C)=O)c1[N+](=O)[O-] + water, O -> CSc1cc(OC(C)=O)[nH]n1 + nitric acid, O[N+](=O)[O-]	reverse of the nitration of the aromatic ring with nitric acid	110.5	102.7
CSc1cc(S(=O)(=O)CCl)n[nH]1 + hydrogen chloride, Cl -> CSc1cc(S(C)(=O)=O)n[nH]1 + chlorine, ClCl	reverse of the chlorination of a saturated carbon	95.7	92.0
CS(=O)c1cc(S(C)(=O)=O)n[nH]1 + water, O -> CSc1cc(S(C)(=O)=O)n[nH]1 + hydrogen peroxide, OO	reverse of the oxidation of the sulfur atom with hydrogen peroxide	205.8	198.3
CSc1[nH]nc(S(C)(=O)=O)c1[N+](=O)[O-] + water, O -> CSc1cc(S(C)(=O)=O)n[nH]1 + nitric acid, O[N+](=O)[O-]	reverse of the nitration of the aromatic ring with nitric acid	91.4	82.2
CSc1[nH]nc(S(C)(=O)=O)c1Cl + hydrogen chloride, Cl -> CSc1cc(S(C)(=O)=O)n[nH]1 + chlorine, ClCl	reverse of the chlorination of the aromatic ring	100.4	97.8
CS(=O)(=O)c1cc(SCCl)[nH]n1 + hydrogen chloride, Cl -> CSc1cc(S(C)(=O)=O)n[nH]1 + chlorine, ClCl	reverse of the chlorination of a saturated carbon	113.5	108.9
CS(=O)c1cc(S)n[nH]1 + water, O -> CSc1cc(S)n[nH]1 + hydrogen peroxide, OO	reverse of the oxidation of the sulfur atom with hydrogen peroxide	208.7	199.2
CSc1[nH]nc(S)c1[N+](=O)[O-] + water, O -> CSc1cc(S)n[nH]1 + nitric acid, O[N+](=O)[O-]	reverse of the nitration of the aromatic ring with nitric acid	117.8	105.3
Sc1cc(SCCl)[nH]n1 + hydrogen chloride, Cl -> CSc1cc(S)n[nH]1 + chlorine, ClCl	reverse of the chlorination of a saturated carbon	116.8	110.6
CSc1[nH]nc(S)c1Cl + hydrogen chloride, Cl -> CSc1cc(S)n[nH]1 + chlorine, ClCl	reverse of the chlorination of the aromatic ring	115.1	110.8
CSc1cc(N)n[nH]1 + 2 water, O -> CSc1cc([N+](=O)[O-])n[nH]1 + 3 hydrogen, [H][H]	reverse of the reduction of the nitro group with hydrogen	479.5	467.2
CSc1[nH]nc([N+](=O)[O-])c1[N+](=O)[O-] + water, O -> CSc1cc([N+](=O)[O-])n[nH]1 + nitric acid, O[N+](=O)[O-]	reverse of the nitration of the aromatic ring with nitric acid	80.6	73.4
CS(=O)c1cc([N+](=O)[O-])n[nH]1 + water, O -> CSc1cc([N+](=O)[O-])n[nH]1 + hydrogen peroxide, OO	reverse of the oxidation of the sulfur atom with hydrogen peroxide	204.7	198.1
CSc1[nH]nc([N+](=O)[O-])c1Cl + hydrogen chloride, Cl -> CSc1cc([N+](=O)[O-])n[nH]1 + chlorine, ClCl	reverse of the chlorination of the aromatic ring	97.3	95.3
O=[N+]([O-])c1cc(SCCl)[nH]n1 + hydrogen chloride, Cl -> CSc1cc([N+](=O)[O-])n[nH]1 + chlorine, ClCl	reverse of the chlorination of a saturated carbon	114.0	110.4